Calculated positions (Å), relaxed molecules. Atoms in the order of the SMILES, hydrogens last

atom x y z
C1 -1.046 0.105 3.175
C2 0.176 -0.408 3.048
C3 1.215 0.095 2.092
C4 1.754 -0.995 1.168
C5 0.702 -1.578 0.237
O6 1.369 -2.608 -0.495
C7 0.098 -0.544 -0.677
C8 -1.225 -0.137 -0.523
C9 -1.777 0.843 -1.340
C10 -1.012 1.436 -2.343
N11 -1.539 2.463 -3.130
C12 0.314 1.027 -2.508
C13 0.858 0.051 -1.686
H14 -1.366 0.941 2.567
H15 -1.754 -0.291 3.891
H16 0.463 -1.249 3.671
H17 2.054 0.501 2.664
H18 0.803 0.916 1.504
H19 2.563 -0.593 0.556
H20 2.172 -1.815 1.757
H21 -0.102 -2.013 0.840
H22 0.759 -2.931 -1.161
H23 -1.830 -0.588 0.253
H24 -2.806 1.149 -1.200
H25 -2.542 2.442 -3.219
H26 -1.097 2.563 -4.028
H27 0.918 1.480 -3.284
H28 1.883 -0.261 -1.831

SMILES: C=CCC[C@H](O)c1ccc(N)cc1

atom x y z
C1 0.831 -0.820 4.294
C2 0.905 -1.512 3.310
C3 0.992 -2.350 2.118
C4 0.803 -1.613 0.808
C5 1.152 -2.252 -0.380
C6 0.967 -1.613 -1.599
C7 0.433 -0.330 -1.647
C8 0.079 0.322 -0.466
C9 -0.488 1.719 -0.499
C10 -1.641 1.866 -1.450
C11 -1.913 3.133 -2.125
O12 -1.304 2.046 -2.831
C13 0.269 -0.330 0.752
H14 0.775 -0.214 5.165
H15 1.964 -2.848 2.110
H16 0.244 -3.142 2.195
H17 1.572 -3.249 -0.350
H18 1.244 -2.114 -2.517
H19 0.291 0.168 -2.596
H20 -0.821 1.997 0.504
H21 0.285 2.433 -0.794
H22 -2.471 1.183 -1.298
H23 -2.919 3.372 -2.440
H24 -1.258 3.975 -1.938
H25 0.005 0.172 1.674

SMILES: C#CCc1cccc(C[C@H]2CO2)c1

atom x y z
C1 -3.861 -2.418 1.615
O2 -2.790 -2.856 0.796
C3 -1.825 -1.953 0.507
C4 -1.800 -0.644 0.984
C5 -0.758 0.199 0.619
C6 0.269 -0.241 -0.214
C7 1.361 0.675 -0.572
C8 2.549 0.259 -1.182
C9 3.497 1.219 -1.482
N10 3.318 2.519 -1.214
C11 2.173 2.772 -0.619
N12 1.949 4.204 -0.283
O13 2.202 5.015 -1.154
O14 1.531 4.444 0.836
N15 1.191 1.975 -0.272
C16 0.226 -1.559 -0.689
C17 -0.805 -2.406 -0.336
H18 -4.525 -3.269 1.714
H19 -3.505 -2.115 2.599
H20 -4.395 -1.589 1.147
H21 -2.577 -0.272 1.632
H22 -0.733 1.215 0.985
H23 2.739 -0.778 -1.406
H24 4.435 0.954 -1.948
H25 0.991 -1.928 -1.356
H26 -0.851 -3.419 -0.706

SMILES: COc1ccc(-c2ccnc([N+](=O)[O-])n2)cc1

atom x y z
C1 2.816 2.630 -0.602
C2 1.970 1.714 0.158
C3 1.288 0.956 0.804
C4 0.449 0.017 1.552
O5 -0.840 -0.140 0.944
P6 -0.880 -0.858 -0.479
O7 0.046 -1.979 -0.564
O8 -0.716 0.294 -1.540
O9 -2.399 -1.162 -0.678
C10 -2.929 -2.364 -0.102
H11 2.333 3.597 -0.719
H12 3.762 2.781 -0.084
H13 3.032 2.227 -1.589
H14 0.257 0.393 2.553
H15 0.939 -0.954 1.612
H16 0.084 0.803 -1.362
H17 -3.063 -2.229 0.968
H18 -3.889 -2.531 -0.578
H19 -2.261 -3.199 -0.295

SMILES: CC#CCO[P@](=O)(O)OC

atom x y z
C1 -2.494 0.680 1.447
S2 -2.026 -0.016 3.041
O3 -1.989 1.089 4.016
C4 -0.394 -0.404 2.549
C5 0.882 -0.334 2.763
C6 0.477 -1.162 1.572
C7 0.656 -0.674 0.176
C8 0.797 0.682 -0.123
C9 0.952 1.116 -1.431
C10 0.969 0.202 -2.487
N11 1.187 0.633 -3.798
C12 0.834 -1.155 -2.195
C13 0.679 -1.580 -0.882
H14 -3.548 0.932 1.518
H15 -2.323 -0.060 0.667
H16 -1.896 1.572 1.276
H17 1.704 0.062 3.331
H18 0.516 -2.245 1.666
H19 0.788 1.410 0.679
H20 1.067 2.173 -1.639
H21 0.909 1.584 -3.973
H22 0.826 0.012 -4.502
H23 0.856 -1.880 -2.999
H24 0.575 -2.638 -0.675

SMILES: C[S@](=O)C1=C[C@@H]1c1ccc(N)cc1

atom x y z
C1 1.193 -1.923 1.805
C2 0.463 -1.203 0.943
C3 0.773 0.166 0.541
C4 1.900 0.862 1.248
C5 0.065 0.822 -0.403
C6 -1.047 0.313 -1.220
C7 -0.987 -0.845 -1.889
C8 -2.247 1.214 -1.302
H9 2.100 -1.541 2.251
H10 0.895 -2.925 2.080
H11 -0.432 -1.642 0.522
H12 1.722 0.899 2.323
H13 2.841 0.331 1.095
H14 2.019 1.878 0.880
H15 0.310 1.867 -0.568
H16 -0.102 -1.464 -1.861
H17 -1.818 -1.179 -2.496
H18 -1.953 2.212 -1.634
H19 -2.989 0.826 -1.995
H20 -2.709 1.328 -0.322

SMILES: C=C/C(C)=C\C(=C)C

atom x y z
N1 -1.317 -1.092 -3.629
C2 -0.874 -0.841 -2.587
C3 -0.370 -0.553 -1.277
C4 0.469 0.499 -1.150
C5 1.074 1.026 0.049
C6 2.002 2.047 0.060
C7 2.424 2.409 1.360
C8 1.806 1.665 2.327
S9 0.718 0.527 1.666
C10 -0.807 -1.433 -0.162
C11 -1.959 -2.381 -0.334
C12 -2.126 -1.170 0.531
H13 0.738 1.035 -2.053
H14 2.357 2.510 -0.847
H15 3.144 3.182 1.571
H16 1.933 1.728 3.395
H17 0.000 -1.773 0.473
H18 -1.877 -3.343 0.148
H19 -2.457 -2.387 -1.292
H20 -2.722 -0.357 0.144
H21 -2.155 -1.295 1.603

SMILES: N#C/C(=C/c1cccs1)C1CC1

atom x y z
C1 1.704 -2.760 -1.621
O2 0.378 -2.253 -1.431
C3 0.223 -1.521 -0.324
O4 1.088 -1.336 0.491
C5 -1.191 -1.007 -0.222
C6 -1.319 0.062 0.810
N7 -2.078 -0.191 1.813
O8 -2.102 0.911 2.697
N9 -0.645 1.265 0.698
C10 0.185 1.667 -0.327
C11 0.884 2.972 -0.052
O12 0.346 1.030 -1.345
H13 2.404 -1.935 -1.717
H14 1.995 -3.384 -0.780
H15 1.666 -3.340 -2.535
H16 -1.840 -1.828 0.083
H17 -1.504 -0.658 -1.202
H18 -2.655 0.586 3.409
H19 -0.734 1.865 1.502
H20 1.326 3.333 -0.975
H21 1.672 2.806 0.682
H22 0.196 3.717 0.347

SMILES: COC(=O)C/C(=N/O)NC(C)=O